Calculated positions (Å) and forces (eV/Å, ±0.009), a distorted molecule. Atoms in the order of the SMILES, hydrogens last

C=C(COC)CO/C=C/CO

Energy above the relaxed shape: 0.531 eV

atom x y z Fx Fy Fz
C1 -1.594 1.227 -0.018 -1.412 0.040 -0.038
C2 -0.528 0.778 0.664 -2.126 -0.007 -0.422
C3 -0.735 -0.065 1.879 4.023 -0.219 -0.177
O4 0.137 0.486 2.911 -0.925 -0.762 -0.092
C5 0.070 -0.313 4.111 -0.229 0.544 -1.651
C6 0.851 1.062 0.244 1.672 -0.962 0.272
O7 0.980 1.598 -1.055 0.079 0.634 0.158
C8 0.913 0.762 -2.103 -0.662 -1.948 0.685
C9 0.645 -0.579 -2.079 1.142 2.877 -1.715
C10 0.634 -1.290 -3.388 0.077 -0.949 1.098
O11 -0.623 -1.906 -3.583 -1.748 1.282 -0.194
H12 -1.502 1.822 -0.959 -0.044 -0.647 1.003
H13 -2.660 0.993 0.353 1.876 0.440 -0.657
H14 -1.704 -0.127 2.201 -2.605 0.248 0.761
H15 -0.410 -1.116 1.676 -0.002 0.520 0.052
H16 0.738 0.179 4.787 0.042 0.072 0.664
H17 0.420 -1.305 3.874 0.260 -0.520 0.100
H18 -0.965 -0.392 4.443 0.061 0.198 0.372
H19 1.482 0.118 0.318 -0.601 1.029 0.048
H20 1.271 1.805 0.935 0.087 -0.211 -0.276
H21 1.074 1.285 -3.020 0.062 0.247 -0.437
H22 0.527 -1.091 -1.182 -0.391 -0.934 1.234
H23 1.313 -2.144 -3.346 0.216 0.185 -0.232
H24 0.915 -0.629 -4.196 0.059 0.179 -0.286
H25 -1.302 -1.186 -3.444 1.087 -1.340 -0.266